## Bonds broken and formed (computed, gas phase, 298.15 K, bond dissociation enthalpies in kJ/mol, machine-learned potential, ±2 kJ/mol)

CC(=O)CC(=O)OCC(N)=O + methane, C -> 2-butanone, CCC(C)=O + NC(=O)COC=O; broken C-C in CC(=O)CC(=O)OCC(N)=O 376.4, C-H in methane, C 438.0; formed C-C in 2-butanone, CCC(C)=O 353.8, C-H in NC(=O)COC=O 416.5; ΔH 814.4 - 770.3 = 44.1 kJ/mol